Computed proton affinities of C=CC(CN)OC(=O)CC#N (isolated molecules, 298.15 K, ±0.5 kcal/mol)

ion formed	atom	proton affinity (kcal/mol)
C=CC(C[NH3+])OC(=O)CC#N	N	221.9
C=CC(CN)OC(=O)CC#[NH+]	N	192.6